Computed conformers of C#C[C@@]1(NO)[C@@H](/C(=N/c2cnsn2)NO)SC1(Cl)Cl (gas phase, atoms numbered as in the SMILES, hydrogens last, ±0.1 kcal/mol):

{"conformer": "1", "shape": "C2-C3-N4-O5 -63°; C3-N4-O5-H22 105°; C3-C6-C7-N8 111°; C7-N8-C9-C10 -177°; C6-C7-N14-O15 -22°; hydrogen bond N14-H···N13 1.97 Å", "energy_above_the_lowest_kcal_per_mol": 0.00}
{"conformer": "2", "shape": "C2-C3-N4-O5 66°; C3-N4-O5-H22 -112°; C3-C6-C7-N8 125°; C7-N8-C9-C10 164°; C6-C7-N14-O15 161°; hydrogen bond N14-H···O5 1.97 Å; hydrogen bond O15-H···N13 1.78 Å", "energy_above_the_lowest_kcal_per_mol": 3.36}
{"conformer": "3", "shape": "C2-C3-N4-O5 -62°; C3-N4-O5-H22 110°; C3-C6-C7-N8 126°; C7-N8-C9-C10 163°; C6-C7-N14-O15 157°; hydrogen bond O15-H···N13 1.81 Å", "energy_above_the_lowest_kcal_per_mol": 3.56}
{"conformer": "4", "shape": "C2-C3-N4-O5 51°; C3-N4-O5-H22 124°; C3-C6-C7-N8 103°; C7-N8-C9-C10 178°; C6-C7-N14-O15 -13°; hydrogen bond N14-H···N13 1.95 Å", "energy_above_the_lowest_kcal_per_mol": 4.03}